# Conformers (computed, isolated molecules, atoms numbered as in the SMILES, hydrogens last, machine-learned potential, ±0.4 kJ/mol)

## CP(C)N1CC[C@@H]2CCCC[C@@H]21

| conformer | shape | relative energy (kJ/mol) |
| --- | --- | --- |
| 1 | C1-P2-N4-C5 -50°; C6 on C7 equatorial; N4 on C12 axial | 0.00 |
| 2 | C1-P2-N4-C5 136°; C6 on C7 equatorial; N4 on C12 axial | 8.26 |
| 3 | C1-P2-N4-C5 -41° | 13.41 |
| 4 | C1-P2-N4-C5 61° | 13.90 |
| 5 | C1-P2-N4-C5 47°; C6 on C7 equatorial; N4 on C12 axial | 15.28 |

## CP(C)N1CCC[C@@H](C(=O)O)C1

| conformer | shape | relative energy (kJ/mol) |
| --- | --- | --- |
| 1 | C1-P2-N4-C5 -102°; C7-C8-C9-O10 14°; C8-C9-O11-H26 -178°; P2 on N4 equatorial; C9 on C8 equatorial | 0.00 |
| 2 | C1-P2-N4-C5 -156°; C7-C8-C9-O10 159°; C8-C9-O11-H26 -177°; P2 on N4 equatorial; C9 on C8 axial | 0.26 |
| 3 | C1-P2-N4-C5 61°; C7-C8-C9-O10 110°; C8-C9-O11-H26 179°; P2 on N4 equatorial; C9 on C8 equatorial | 0.63 |
| 4 | C1-P2-N4-C5 62°; C7-C8-C9-O10 21°; C8-C9-O11-H26 -177°; P2 on N4 equatorial; C9 on C8 equatorial | 0.66 |
| 5 | C1-P2-N4-C5 -59°; C7-C8-C9-O10 105°; C8-C9-O11-H26 178°; P2 on N4 axial; C9 on C8 equatorial | 3.28 |

## CP(C)N1CCC[C@@H](C[C@@H](O)C#N)C1

| conformer | shape | relative energy (kJ/mol) |
| --- | --- | --- |
| 1 | C1-P2-N4-C5 -164°; C7-C8-C9-C10 52°; C8-C9-C10-O11 65°; C9-C10-O11-H31 -47°; P2 on N4 equatorial; C9 on C8 axial | 0.00 |
| 2 | C1-P2-N4-C5 -65°; C7-C8-C9-C10 156°; C8-C9-C10-O11 -76°; C9-C10-O11-H31 28°; P2 on N4 equatorial; C9 on C8 axial | 3.56 |
| 3 | C1-P2-N4-C5 -102°; C7-C8-C9-C10 -61°; C8-C9-C10-O11 -178°; C9-C10-O11-H31 -179°; P2 on N4 equatorial; C9 on C8 equatorial | 4.64 |
| 4 | C1-P2-N4-C5 -82°; C7-C8-C9-C10 148°; C8-C9-C10-O11 -73°; C9-C10-O11-H31 32°; P2 on N4 equatorial; C9 on C8 axial | 5.13 |
| 5 | C1-P2-N4-C5 41°; C7-C8-C9-C10 177°; C8-C9-C10-O11 53°; C9-C10-O11-H31 63°; P2 on N4 equatorial; C9 on C8 axial | 5.67 |

## CP(C)N1CCC[C@@H](Cn2cc(NS(=O)(=O)[C@@H]3CN3)cn2)C1

| conformer | shape | relative energy (kJ/mol) |
| --- | --- | --- |
| 1 | C1-P2-N4-C5 66°; C7-C8-C9-N10 80°; C8-C9-N10-C11 99°; C11-C12-N13-S14 -59°; C12-N13-S14-O15 54°; P2 on N4 equatorial; C9 on C8 equatorial | 0.00 |
| 2 | C1-P2-N4-C5 62°; C7-C8-C9-N10 79°; C8-C9-N10-C11 95°; C11-C12-N13-S14 -54°; C12-N13-S14-O15 62°; P2 on N4 equatorial; C9 on C8 equatorial | 11.04 |
| 3 | C1-P2-N4-C5 -62°; C7-C8-C9-N10 -52°; C8-C9-N10-C11 102°; C11-C12-N13-S14 -49°; C12-N13-S14-O15 35°; P2 on N4 equatorial; C9 on C8 axial | 11.70 |
| 4 | C1-P2-N4-C5 62°; C7-C8-C9-N10 -58°; C8-C9-N10-C11 100°; C11-C12-N13-S14 -110°; C12-N13-S14-O15 167°; P2 on N4 equatorial; C9 on C8 equatorial | 11.92 |
| 5 | C1-P2-N4-C5 -60°; C7-C8-C9-N10 -58°; C8-C9-N10-C11 -78°; C11-C12-N13-S14 -106°; C12-N13-S14-O15 -55°; P2 on N4 axial; C9 on C8 equatorial | 12.25 |